Computed proton affinities of COC(=O)c1ccc(Cl)o1 (isolated molecules, 298.15 K, from a machine-learned potential, ±2 kJ/mol):

| ion formed | atom | proton affinity (kJ/mol) |
| --- | --- | --- |
| COC(=[OH+])c1ccc(Cl)o1 | O | 850.2 |
| C[OH+]C(=O)c1ccc(Cl)o1 | O | 758.1 |